Conformers, computed (isolated molecules, atoms numbered as in the SMILES, hydrogens last, ±0.1 kcal/mol):

C#CC[C@@H]1CC[C@H]1Br:

| conformer | shape | energy above the lowest (kcal/mol) |
| --- | --- | --- |
| 1 | C2-C3-C4-C5 52° | 0.00 |
| 2 | C2-C3-C4-C5 -68° | 0.72 |
| 3 | C2-C3-C4-C5 174° | 1.60 |
| 4 | C2-C3-C4-C5 50° | 2.73 |
| 5 | C2-C3-C4-C5 167° | 2.84 |

CC(=O)/C=C/N(C)CCl:

| conformer | shape | energy above the lowest (kcal/mol) |
| --- | --- | --- |
| 1 | C1-C2-C4-C5 177°; C4-C5-N6-C7 8°; C5-N6-C8-Cl9 -83° | 0.00 |
| 2 | C1-C2-C4-C5 0°; C4-C5-N6-C7 -9°; C5-N6-C8-Cl9 79° | 0.49 |
| 3 | C1-C2-C4-C5 177°; C4-C5-N6-C7 155°; C5-N6-C8-Cl9 77° | 0.69 |
| 4 | C1-C2-C4-C5 2°; C4-C5-N6-C7 154°; C5-N6-C8-Cl9 76° | 1.66 |

CC(=O)/C=C\N(C)CCl:

| conformer | shape | energy above the lowest (kcal/mol) |
| --- | --- | --- |
| 1 | C1-C2-C4-C5 -167°; C4-C5-N6-C7 170°; C5-N6-C8-Cl9 75° | 0.00 |
| 2 | C1-C2-C4-C5 167°; C4-C5-N6-C7 -26°; C5-N6-C8-Cl9 84° | 0.31 |
| 3 | C1-C2-C4-C5 -165°; C4-C5-N6-C7 9°; C5-N6-C8-Cl9 90° | 1.37 |
| 4 | C1-C2-C4-C5 30°; C4-C5-N6-C7 40°; C5-N6-C8-Cl9 -77° | 4.04 |

C=C(CO/C=C/Cl)[Si](C)(C)C:

| conformer | shape | energy above the lowest (kcal/mol) |
| --- | --- | --- |
| 1 | C1-C2-C3-O4 -134°; C2-C3-O4-C5 -177°; C3-O4-C5-C6 -1°; C1-C2-Si8-C9 102° | 0.00 |
| 2 | C1-C2-C3-O4 141°; C2-C3-O4-C5 -75°; C3-O4-C5-C6 2°; C1-C2-Si8-C9 132° | 0.00 |
| 3 | C1-C2-C3-O4 12°; C2-C3-O4-C5 79°; C3-O4-C5-C6 -5°; C1-C2-Si8-C9 130° | 0.78 |

C=C[C@@H](CCO)N/C=C/CF:

| conformer | shape | energy above the lowest (kcal/mol) |
| --- | --- | --- |
| 1 | C1-C2-C3-C4 107°; C2-C3-C4-C5 51°; C3-C4-C5-O6 61°; C4-C5-O6-H20 180°; C2-C3-N7-C8 67°; hydrogen bond N7-H···O6 2.09 Å | 0.00 |
| 2 | C1-C2-C3-C4 -1°; C2-C3-C4-C5 -179°; C3-C4-C5-O6 64°; C4-C5-O6-H20 -120°; C2-C3-N7-C8 141° | 0.54 |
| 3 | C1-C2-C3-C4 116°; C2-C3-C4-C5 -175°; C3-C4-C5-O6 -71°; C4-C5-O6-H20 -71°; C2-C3-N7-C8 65°; hydrogen bond N7-H···O6 2.07 Å | 0.64 |
| 4 | C1-C2-C3-C4 -4°; C2-C3-C4-C5 -80°; C3-C4-C5-O6 -65°; C4-C5-O6-H20 -66°; C2-C3-N7-C8 163° | 1.01 |
| 5 | C1-C2-C3-C4 112°; C2-C3-C4-C5 -171°; C3-C4-C5-O6 -69°; C4-C5-O6-H20 51°; C2-C3-N7-C8 65° | 1.47 |

C=C[C@@H](CCO)N/C=C\CF:

| conformer | shape | energy above the lowest (kcal/mol) |
| --- | --- | --- |
| 1 | C1-C2-C3-C4 -119°; C2-C3-C4-C5 56°; C3-C4-C5-O6 64°; C4-C5-O6-H20 -169°; C2-C3-N7-C8 70°; hydrogen bond N7-H···O6 2.08 Å | 0.00 |
| 2 | C1-C2-C3-C4 116°; C2-C3-C4-C5 -179°; C3-C4-C5-O6 -78°; C4-C5-O6-H20 128°; C2-C3-N7-C8 86°; hydrogen bond N7-H···O6 1.98 Å | 0.08 |
| 3 | C1-C2-C3-C4 114°; C2-C3-C4-C5 -66°; C3-C4-C5-O6 -60°; C4-C5-O6-H20 -67°; C2-C3-N7-C8 64° | 1.59 |
| 4 | C1-C2-C3-C4 4°; C2-C3-C4-C5 173°; C3-C4-C5-O6 48°; C4-C5-O6-H20 -77°; C2-C3-N7-C8 72° | 2.16 |
| 5 | C1-C2-C3-C4 113°; C2-C3-C4-C5 -174°; C3-C4-C5-O6 -72°; C4-C5-O6-H20 55°; C2-C3-N7-C8 -58° | 2.64 |